## Electron affinities of radicals, computed (gas phase, 298.15 K, machine-learned potential, ±0.5 kcal/mol)

| radical | anion | electron affinity (kcal/mol) |
| --- | --- | --- |
| [NH]C(=O)c1cncc(F)c1 | [NH-]C(=O)c1cncc(F)c1 | 79.4 |
| CC(C)C[N]C(=O)NCF | CC(C)C[N-]C(=O)NCF | 64.4 |
| CC(C)CNC(=O)[N]CF | CC(C)CNC(=O)[N-]CF | 63.5 |
| C[CH]C(=O)c1cccc(C(C)C)c1 | C[CH-]C(=O)c1cccc(C(C)C)c1 | 43.4 |
| CN(C)c1cccc([N]CC(=O)O)c1 | CN(C)c1cccc([N-]CC(=O)O)c1 | 56.0 |
| CN(C)c1cccc(N[CH]C(=O)O)c1 | CN(C)c1cccc(N[CH-]C(=O)O)c1 | 32.1 |
| [CH2]S(=O)(=O)CC(O)CCl | [CH2-]S(=O)(=O)CC(O)CCl | 62.8 |
| CS(=O)(=O)[CH]C(O)CCl | CS(=O)(=O)[CH-]C(O)CCl | 60.0 |
| CS(=O)(=O)CC([O])CCl | CS(=O)(=O)CC([O-])CCl | 73.6 |